Conformers of CC(=O)O[C@@H](CC#N)Cc1ccc([N+](=O)[O-])cc1, calculated (isolated molecules, atoms numbered as in the SMILES, hydrogens last, from a machine-learned potential, ±0.1 kcal/mol):

conformer,shape,ΔE (kcal/mol)
1,C1-C2-O4-C5 -179°; C2-O4-C5-C6 77°; O4-C5-C6-C7 65°; O4-C5-C9-C10 -180°; C5-C9-C10-C11 104°,0.00
2,C1-C2-O4-C5 -180°; C2-O4-C5-C6 156°; O4-C5-C6-C7 68°; O4-C5-C9-C10 179°; C5-C9-C10-C11 102°,0.05
3,C1-C2-O4-C5 178°; C2-O4-C5-C6 79°; O4-C5-C6-C7 177°; O4-C5-C9-C10 -66°; C5-C9-C10-C11 -99°,0.36
4,C1-C2-O4-C5 176°; C2-O4-C5-C6 83°; O4-C5-C6-C7 180°; O4-C5-C9-C10 65°; C5-C9-C10-C11 88°,0.73
5,C1-C2-O4-C5 -177°; C2-O4-C5-C6 155°; O4-C5-C6-C7 -63°; O4-C5-C9-C10 170°; C5-C9-C10-C11 -71°,0.98